**Bond strengths (calculated, isolated molecules, 298.15 K, some bonds left out, ±0.6 kcal/mol)**

**COc1ccc(CC(=O)C=CC(C)C)cc1**

| bond | radicals formed | bond dissociation enthalpy (kcal/mol) |
| --- | --- | --- |
| C-H | COc1[c]cc(CC(=O)C=CC(C)C)cc1 + hydrogen atom, [H] | 112.8 |
| C-H | COc1c[c]c(CC(=O)C=CC(C)C)cc1 + hydrogen atom, [H] | 112.2 |
| C-H | COc1ccc(CC(=O)[C]=CC(C)C)cc1 + hydrogen atom, [H] | 107.3 |
| C-H | COc1ccc(CC(=O)C=[C]C(C)C)cc1 + hydrogen atom, [H] | 107.0 |
| C-H | [CH2]C(C)C=CC(=O)Cc1ccc(OC)cc1 + hydrogen atom, [H] | 102.0 |
| C-O | methoxy radical, C[O] + CC(C)C=CC(=O)Cc1cc[c]cc1 | 101.9 |
| C-C | [CH]=CC(=O)Cc1ccc(OC)cc1 + isopropyl radical, C[CH]C | 100.5 |
| C-C | COc1cc[c]cc1 + [CH2]C(=O)C=CC(C)C | 97.8 |
| C-H | [CH2]Oc1ccc(CC(=O)C=CC(C)C)cc1 + hydrogen atom, [H] | 97.6 |
| C-C | COc1ccc(C[C]=O)cc1 + [CH]=CC(C)C | 97.4 |
| C-H | COc1ccc([CH]C(=O)C=CC(C)C)cc1 + hydrogen atom, [H] | 81.8 |
| C-H | COc1ccc(CC(=O)C=C[C](C)C)cc1 + hydrogen atom, [H] | 79.1 |
| C-C | [CH2]c1ccc(OC)cc1 + CC(C)C=C[C]=O | 70.8 |
| C-O | methyl radical, [CH3] + CC(C)C=CC(=O)Cc1ccc([O])cc1 | 64.1 |

**[N-]=[N+]=CCC(=O)CC(=O)O**

| bond | radicals formed | bond dissociation enthalpy (kcal/mol) |
| --- | --- | --- |
| O-H | [N-]=[N+]=CCC(=O)CC([O])=O + hydrogen atom, [H] | 110.1 |
| C-O | [N-]=[N+]=CCC(=O)C[C]=O + hydroxyl radical, [OH] | 109.1 |
| C-H | [N-]=[N+]=[C]CC(=O)CC(=O)O + hydrogen atom, [H] | 96.4 |
| C-H | [N-]=[N+]=CCC(=O)[CH]C(=O)O + hydrogen atom, [H] | 91.6 |
| C-C | [CH2]C(=O)CC=[N+]=[N-] + O=[C]O | 85.1 |
| C-C | [CH]=[N+]=[N-] + [CH2]C(=O)CC(=O)O | 79.8 |
| C-C | [N-]=[N+]=CC[C]=O + [CH2]C(=O)O | 78.2 |
| C-H | [N-]=[N+]=C[CH]C(=O)CC(=O)O + hydrogen atom, [H] | 71.9 |
| C-C | [CH2]C=[N+]=[N-] + O=[C]CC(=O)O | 66.3 |

**CC(C)(CCc1ccccc1)C(=O)O**

| bond | radicals formed | bond dissociation enthalpy (kcal/mol) |
| --- | --- | --- |
| C-H | CC(C)(CCc1cc[c]cc1)C(=O)O + hydrogen atom, [H] | 112.9 |
| C-H | CC(C)(CCc1[c]cccc1)C(=O)O + hydrogen atom, [H] | 112.7 |
| C-H | CC(C)(CCc1c[c]ccc1)C(=O)O + hydrogen atom, [H] | 112.5 |
| O-H | CC(C)(CCc1ccccc1)C([O])=O + hydrogen atom, [H] | 108.7 |
| C-O | CC(C)([C]=O)CCc1ccccc1 + hydroxyl radical, [OH] | 108.5 |
| C-C | [CH2]CC(C)(C)C(=O)O + phenyl radical, [c]1ccccc1 | 102.8 |
| C-H | [CH2]C(C)(CCc1ccccc1)C(=O)O + hydrogen atom, [H] | 102.5 |
| C-H | CC(C)([CH]Cc1ccccc1)C(=O)O + hydrogen atom, [H] | 99.8 |
| C-C | C[C](C)CCc1ccccc1 + O=[C]O | 89.2 |
| C-H | CC(C)(C[CH]c1ccccc1)C(=O)O + hydrogen atom, [H] | 87.7 |
| C-C | methyl radical, [CH3] + C[C](CCc1ccccc1)C(=O)O | 80.0 |
| C-C | C[C](C)C(=O)O + [CH2]Cc1ccccc1 | 79.7 |
| C-C | [CH2]C(C)(C)C(=O)O + benzyl radical, [CH2]c1ccccc1 | 78.1 |